# Computed reaction enthalpies from bond strengths (gas phase, 298.15 K, bond dissociation enthalpies in kJ/mol, ±2 kJ/mol)

CC(C)(C)C1CCC(Br)CC1 + [H][H] → CC(C)(C)C1CCCCC1 + Br
Broken: C-Br in CC(C)(C)C1CCC(Br)CC1 303.7, H-H in [H][H] 435.4
Formed: C-H in CC(C)(C)C1CCCCC1 414.3, Br-H in Br 364.7
ΔH = 739.1 - 779.0 = -39.9 kJ/mol